# Computed acidities (isolated molecules, 298.15 K, machine-learned potential, ±0.5 kcal/mol)

## ON=Cc1nnsc1Cl

ion formed	atom	deprotonation enthalpy (kcal/mol)
[O-]N=Cc1nnsc1Cl	O	344.6

## CCc1cncc(S)c1

ion formed	atom	deprotonation enthalpy (kcal/mol)
CCc1cncc([S-])c1	S	335.0

## CS(=O)c1cc(C(C)(C)C)no1

ion formed	atom	deprotonation enthalpy (kcal/mol)
[CH2-]S(=O)c1cc(C(C)(C)C)no1	C	364.4

## CCC1(NO)N(C(=O)NCO)C1(C)N(C)C(C)=O

ion formed	atom	deprotonation enthalpy (kcal/mol)
CCC1(NO)N(C(=O)[N-]CO)C1(C)N(C)C(C)=O	N	340.5
CCC1(N[O-])N(C(=O)NCO)C1(C)N(C)C(C)=O	O	351.5
[CH2-]C(=O)N(C)C1(C)N(C(=O)NCO)C1(CC)NO	C	359.2
CCC1(NO)N(C(=O)NC[O-])C1(C)N(C)C(C)=O	O	359.3

## N#Cc1cc2cc(C(=O)CCl)ccc2o1

ion formed	atom	deprotonation enthalpy (kcal/mol)
N#Cc1cc2cc(C(=O)[CH-]Cl)ccc2o1	C	343.6

## C=C(C)C(=O)C1CO1

ion formed	atom	deprotonation enthalpy (kcal/mol)
C=C(C)C(=O)[C-]1CO1	C	371.8